Computed conformers of CC(=O)N[C@@H]1CC[C@@H]([C@H](O)c2nnno2)CCN[C@@H]1S (isolated molecules, atoms numbered as in the SMILES, hydrogens last, machine-learned potential, ±0.1 kcal/mol)

conformer  shape                                                                                                                                relative energy (kcal/mol)
1          C1-C2-N4-C5 -174°; C2-N4-C5-C6 -124°; C7-C8-C9-O10 -180°; C8-C9-O10-H32 167°; C8-C9-C11-N12 -118°                                    0.00
2          C1-C2-N4-C5 -178°; C2-N4-C5-C6 -129°; C7-C8-C9-O10 -60°; C8-C9-O10-H32 169°; C8-C9-C11-N12 -126°                                     0.59
3          C1-C2-N4-C5 -173°; C2-N4-C5-C6 -159°; C7-C8-C9-O10 -164°; C8-C9-O10-H32 -133°; C8-C9-C11-N12 120°; hydrogen bond O10-H···N12 2.15 Å  1.27
4          C1-C2-N4-C5 -177°; C2-N4-C5-C6 -161°; C7-C8-C9-O10 60°; C8-C9-O10-H32 -137°; C8-C9-C11-N12 128°; hydrogen bond O10-H···N12 2.19 Å    1.40
5          C1-C2-N4-C5 -174°; C2-N4-C5-C6 -163°; C7-C8-C9-O10 -63°; C8-C9-O10-H32 168°; C8-C9-C11-N12 -126°                                     2.13